Enthalpies of isomers of C7H14ClNO, calculated (isolated molecules, 298.15 K, ±0.5 kcal/mol):

isomer	ΔH relative to the lowest isomer listed (kcal/mol)
CC(C)CN(C)C(=O)CCl	0.0
CC(C)(C)CC(=N)OCCl	5.4
CO/C(CC(C)C)=N/CCl	14.0